# Proton affinities of CC(=O)ON1CCN(N)CC1, computed (isolated molecules, 298.15 K, from a machine-learned potential, ±2 kJ/mol)

ion formed	atom	proton affinity (kJ/mol)
CC(=O)O[NH+]1CCN(N)CC1	N	931.9
CC(=O)ON1CC[NH+](N)CC1	N	924.7
CC(=[OH+])ON1CCN(N)CC1	O	852.6